# Reaction enthalpies from bond strengths (computed, isolated molecules, 298.15 K, bond dissociation enthalpies in kcal/mol, ±0.6 kcal/mol)

CC(=O)c1nc(C(C)C)co1 + hydrogen fluoride, F -> fluoromethane, CF + CC(C)c1coc(C=O)n1
Broken: C-C in CC(=O)c1nc(C(C)C)co1 88.9, F-H in hydrogen fluoride, F 136.3
Formed: C-F in fluoromethane, CF 110.3, C-H in CC(C)c1coc(C=O)n1 93.0
ΔH = 225.2 - 203.3 = 21.9 kcal/mol

CC(=O)OC(CF)CS(C)(=O)=O + bromine, BrBr -> FCBr + CC(=O)OC(Br)CS(C)(=O)=O
Broken: C-C in CC(=O)OC(CF)CS(C)(=O)=O 89.5, Br-Br in bromine, BrBr 46.0
Formed: C-Br in FCBr 69.8, C-Br in CC(=O)OC(Br)CS(C)(=O)=O 66.4
ΔH = 135.5 - 136.2 = -0.7 kcal/mol